## Isomers of C5H7BrN2O3 (calculated, isolated molecules, 298.15 K, ±0.2 kcal/mol)

isomer: ΔH relative to the lowest isomer listed (kcal/mol)
CC(=O)N/C=N\OC(=O)CBr: 0.0
CC(=O)N/C=N/OC(=O)CBr: 2.9